Computed heats of reaction (gas phase, 298.15 K, machine-learned potential, ±3 kJ/mol)

| reaction | ΔH (kJ/mol) |
| --- | --- |
| NS(=O)(=O)C1(C=NO)CCCCCCO1 + ClCl ⇌ NS(=O)(=O)C1(C=NO)CCCCCC(Cl)O1 + Cl | -126.2 |
| NS(=O)(=O)C1(C=NO)CCCCCCO1 + ClCl ⇌ NS(=O)(=O)C1(C=NO)CCCC(Cl)CCO1 + Cl | -118.6 |
| NS(=O)(=O)C1(C=NO)CCCCCCO1 + C ⇌ C=NO + CC1(S(N)(=O)=O)CCCCCCO1 | 23.5 |
| NS(=O)(=O)C1(C=NO)CCCCCCO1 + [H][H] ⇌ NS(=O)(=O)C1(CNO)CCCCCCO1 | -72.7 |
| CC(=O)Oc1c(F)cccc1CN + ClCl ⇌ CC(=O)Oc1c(F)cccc1C(N)Cl + Cl | -139.9 |
| CC(=O)Oc1c(F)cccc1CN + C ⇌ CC(=O)Oc1c(C)cccc1F + CN | 17.7 |
| CC(=O)Oc1c(F)cccc1CN + ClCl ⇌ CC(=O)Oc1c(F)cc(Cl)cc1CN + Cl | -118.8 |
| CC(=O)Oc1c(F)cccc1CN + O[N+](=O)[O-] ⇌ CC(=O)Oc1c(CN)ccc([N+](=O)[O-])c1F + O | -95.5 |
| CC(=O)Oc1c(F)cccc1CN + O ⇌ CC(=O)O + NCc1cccc(F)c1O | -23.8 |
| CC(=O)Oc1c(F)cccc1CN + ClCl ⇌ NCc1cccc(F)c1OC(=O)CCl + Cl | -96.7 |
| CC(=O)Oc1c(F)cccc1CN + ClCl ⇌ CC(=O)Oc1c(F)ccc(Cl)c1CN + Cl | -121.8 |
| CC(=O)Oc1c(F)cccc1CN + C ⇌ CC + NCc1cccc(F)c1OC=O | 45.3 |
| CC(=O)OCCCCC(N)=O + ClCl ⇌ NC(=O)CCCCOC(=O)CCl + Cl | -95.8 |
| CC(=O)OCCCCC(N)=O + O ⇌ CC(=O)O + NC(=O)CCCCO | 15.0 |
| CC(=O)OCCCCC(N)=O + C ⇌ CC(N)=O + CCCCOC(C)=O | 21.3 |
| CC(=O)OCCCCC(N)=O + O ⇌ CC(=O)OCCCCC(=O)O + N | 10.3 |
| CC(=O)OCCCCC(N)=O + ClCl ⇌ CC(=O)OC(Cl)CCCC(N)=O + Cl | -122.4 |